**Bond dissociation enthalpy by substituent, calculated (gas phase, 298.15 K, from a machine-learned potential, ±2 kJ/mol)**

substituent	molecule	product	bond dissociation enthalpy (kJ/mol)
phenyl	O=C1CC(F)CCN1c1ccccc1	O=C1CC(F)C[CH]N1c1ccccc1 + [H]	383.3
benzyl	O=C1CC(F)CCN1Cc1ccccc1	O=C1CC(F)C[CH]N1Cc1ccccc1 + [H]	384.2
ethyl	CCN1CCC(F)CC1=O	CCN1[CH]CC(F)CC1=O + [H]	380.9
trifluoromethyl	O=C1CC(F)CCN1C(F)(F)F	O=C1CC(F)C[CH]N1C(F)(F)F + [H]	396.4
chloro	O=C1CC(F)CCN1Cl	O=C1CC(F)C[CH]N1Cl + [H]	393.7
tert-butyl	CC(C)(C)N1CCC(F)CC1=O	CC(C)(C)N1[CH]CC(F)CC1=O + [H]	380.9
bromo	O=C1CC(F)CCN1Br	O=C1CC(F)C[CH]N1Br + [H]	392.1
methoxy	CON1CCC(F)CC1=O	CON1[CH]CC(F)CC1=O + [H]	388.0
aminomethyl	NCN1CCC(F)CC1=O	NCN1[CH]CC(F)CC1=O + [H]	380.6
nitro	O=C1CC(F)CCN1[N+](=O)[O-]	O=C1CC(F)C[CH]N1[N+](=O)[O-] + [H]	402.9
methyl	CN1CCC(F)CC1=O	CN1[CH]CC(F)CC1=O + [H]	383.0
methoxycarbonyl	COC(=O)N1CCC(F)CC1=O	COC(=O)N1[CH]CC(F)CC1=O + [H]	398.3
carbamoyl	NC(=O)N1CCC(F)CC1=O	NC(=O)N1[CH]CC(F)CC1=O + [H]	395.8
methylsulfonyl	CS(=O)(=O)N1CCC(F)CC1=O	CS(=O)(=O)N1[CH]CC(F)CC1=O + [H]	395.5
fluoro	O=C1CC(F)CCN1F	O=C1CC(F)C[CH]N1F + [H]	400.7
carboxy	O=C(O)N1CCC(F)CC1=O	O=C(O)N1[CH]CC(F)CC1=O + [H]	397.6
acetoxy	CC(=O)ON1CCC(F)CC1=O	CC(=O)ON1[CH]CC(F)CC1=O + [H]	392.7
cyclopropyl	O=C1CC(F)CCN1C1CC1	O=C1CC(F)C[CH]N1C1CC1 + [H]	385.1
acetamido	CC(=O)NN1CCC(F)CC1=O	CC(=O)NN1[CH]CC(F)CC1=O + [H]	393.9
H	O=C1CC(F)CCN1	O=C1CC(F)C[CH]N1 + [H]	384.1

substituent	molecule	product	bond dissociation enthalpy (kJ/mol)
methoxy	COCC(O)CN	[CH2]OC + NC[CH]O	345.2
bromo	NCC(O)CBr	NC[CH]O + [CH2]Br	359.8
H	CC(O)CN	[CH3] + NC[CH]O	361.2
ethyl	CCCC(O)CN	[CH2]CC + NC[CH]O	358.2
acetoxy	CC(=O)OCC(O)CN	[CH2]OC(C)=O + NC[CH]O	353.9
nitro	NCC(O)C[N+](=O)[O-]	NC[CH]O + [CH2][N+](=O)[O-]	363.2
trifluoromethyl	NCC(O)CC(F)(F)F	NC[CH]O + [CH2]C(F)(F)F	368.0
ethynyl	C#CCC(O)CN	C#C[CH2] + NC[CH]O	315.4
phenyl	NCC(O)Cc1ccccc1	NC[CH]O + [CH2]c1ccccc1	309.9
cyano	N#CCC(O)CN	[CH2]C#N + NC[CH]O	334.5
chloro	NCC(O)CCl	NC[CH]O + [CH2]Cl	354.5
fluoro	NCC(O)CF	NC[CH]O + [CH2]F	365.1
formyl	NCC(O)CC=O	NC[CH]O + [CH2]C=O	333.2
cyclopropyl	NCC(O)CC1CC1	NC[CH]O + [CH2]C1CC1	347.3
methylsulfonyl	CS(=O)(=O)CC(O)CN	[CH2]S(C)(=O)=O + NC[CH]O	377.4
acetyl	CC(=O)CC(O)CN	[CH2]C(C)=O + NC[CH]O	338.8
methoxycarbonyl	COC(=O)CC(O)CN	[CH2]C(=O)OC + NC[CH]O	348.5
carbamoyl	NCC(O)CC(N)=O	NC[CH]O + [CH2]C(N)=O	354.8
vinyl	C=CCC(O)CN	[CH2]C=C + NC[CH]O	297.6
dimethylamino	CN(C)CC(O)CN	[CH2]N(C)C + NC[CH]O	327.4

substituent	molecule	product	bond dissociation enthalpy (kJ/mol)
4-cyanophenyl	N#Cc1ccc(C2=NNCC2)cc1	N#Cc1ccc(C2=NNC[CH]2)cc1 + [H]	345.5
trifluoromethyl	FC(F)(F)C1=NNCC1	FC(F)(F)C1=NNC[CH]1 + [H]	343.2
aminomethyl	NCC1=NNCC1	NCC1=NNC[CH]1 + [H]	347.4
fluoromethyl	FCC1=NNCC1	FCC1=NNC[CH]1 + [H]	345.3
amino	NC1=NNCC1	NC1=NNC[CH]1 + [H]	349.7
4-aminophenyl	Nc1ccc(C2=NNCC2)cc1	Nc1ccc(C2=NNC[CH]2)cc1 + [H]	346.7
isopropyl	CC(C)C1=NNCC1	CC(C)C1=NNC[CH]1 + [H]	343.3
cyano	N#CC1=NNCC1	N#CC1=NNC[CH]1 + [H]	343.8
ethynyl	C#CC1=NNCC1	C#CC1=NNC[CH]1 + [H]	345.3
4-(trifluoromethyl)phenyl	FC(F)(F)c1ccc(C2=NNCC2)cc1	FC(F)(F)c1ccc(C2=NNC[CH]2)cc1 + [H]	345.5
4-methoxyphenyl	COc1ccc(C2=NNCC2)cc1	COc1ccc(C2=NNC[CH]2)cc1 + [H]	346.5
2-thienyl	c1csc(C2=NNCC2)c1	[CH]1CNN=C1c1cccs1 + [H]	348.9
acetamido	CC(=O)NC1=NNCC1	CC(=O)NC1=NNC[CH]1 + [H]	342.4
2-furyl	c1coc(C2=NNCC2)c1	[CH]1CNN=C1c1ccco1 + [H]	343.8
acetoxy	CC(=O)OC1=NNCC1	CC(=O)OC1=NNC[CH]1 + [H]	346.9
methoxycarbonyl	COC(=O)C1=NNCC1	COC(=O)C1=NNC[CH]1 + [H]	346.3
carboxymethyl	O=C(O)CC1=NNCC1	O=C(O)CC1=NNC[CH]1 + [H]	344.8
cyanomethyl	N#CCC1=NNCC1	N#CCC1=NNC[CH]1 + [H]	340.8
oxiranyl	C1CC(C2CO2)=NN1	[CH]1CNN=C1C1CO1 + [H]	337.3
4-pyridyl	c1cc(C2=NNCC2)ccn1	[CH]1CNN=C1c1ccncc1 + [H]	345.5